Computed deprotonation enthalpies (gas phase, 298.15 K, from a machine-learned potential, ±0.02 eV)

**CC(=O)NC(C(=O)O)c1ccccc1**

| ion formed | atom | deprotonation enthalpy (eV) |
| --- | --- | --- |
| CC(=O)NC(C(=O)[O-])c1ccccc1 | O | 14.259 |
| CC(=O)[N-]C(C(=O)O)c1ccccc1 | N | 14.546 |
| CC(=O)N[C-](C(=O)O)c1ccccc1 | C | 14.791 |

**C#CCOC1CC1**

| ion formed | atom | deprotonation enthalpy (eV) |
| --- | --- | --- |
| [C-]#CCOC1CC1 | C | 16.219 |